**Geometry (calculated, gas phase, Å, at the energy minimum)**

24
C7H6BF4N3O3
N 0.6051 -0.6476 0.3227
O -0.1102 1.4482 -0.2898
H 0.1987 -1.4943 2.1837
H -2.3286 -1.7278 1.2020
C -1.6072 -0.4899 -0.4514
F -1.4768 2.1179 -1.9278
C -0.1851 -1.4708 1.1689
O 2.6495 0.3088 -0.4311
F -0.1932 -2.7844 0.7099
H -2.3529 0.2582 -0.6931
N -2.0674 1.0160 2.7002
F -0.5946 3.5290 -0.5553
C 0.2876 -0.1885 -2.0301
C -1.8622 0.1623 1.9488
H 3.5981 0.3923 -0.3485
H -1.7457 -1.3618 -1.0866
C -0.1818 0.0531 -0.6489
N 0.5852 -0.4531 -3.1144
F 0.6119 2.5890 -2.0608
B 2.0304 -0.4945 0.4716
O 2.5956 -1.1734 1.5083
H 3.5385 -1.0562 1.6138
C -0.3865 2.4027 -1.2065
C -1.6084 -0.9352 1.0144
SMILES: N#C[C@H]1C[C@@](C#N)(OC(F)(F)F)N(B(O)O)[C@@H]1F

39
C14H20N4O
C -1.6957 0.3846 -0.4518
H 2.4994 1.9613 2.3318
H -1.8295 0.5995 0.6120
N -3.8135 -1.9453 2.1508
H -0.5021 2.5588 -1.8175
C 2.2351 1.6530 1.3185
H -1.6267 -1.4048 -1.6474
C -0.2284 0.6726 -0.8540
C 0.5702 -1.5207 0.2953
O 0.5390 -4.1910 0.2635
C -2.9513 -1.9870 1.3816
H -0.5093 2.6686 -0.0821
C 2.0191 2.9036 0.4737
H -0.4494 -2.4888 1.7635
H 1.7511 0.0166 -0.5150
H 0.5906 -5.1313 0.0764
C 0.0023 2.1922 -0.9240
C -1.8562 -2.0405 0.3973
H 2.9663 3.4410 0.3975
N -0.6261 -1.7351 1.1145
H 0.7447 -1.8796 -1.9325
N 0.6402 -3.6276 -1.0205
H -3.2004 -1.0928 -0.9609
C 0.6479 -2.3523 -0.9624
H 3.0960 1.0982 0.9323
H 0.1431 1.2370 1.6889
H 1.3289 3.5705 0.9988
C -2.5956 1.2794 -1.1917
H -0.1109 0.2788 -1.8698
H 1.2221 -0.0398 2.1571
H 2.0922 1.9791 -1.4905
H -1.8561 -3.0524 -0.0270
H 1.4037 -1.8573 0.9171
H 1.4969 3.6175 -1.4653
C 1.0422 0.7008 1.3768
C 0.8088 -0.0264 0.0420
C -2.1337 -1.0606 -0.7467
N -3.3118 1.9515 -1.8025
C 1.4571 2.6692 -0.9279
SMILES: N#C[C@H]1C[C@H](C#N)[C@H]2CCCCC[C@H]2[C@H](/C=N\O)N1

39
C14H20N4O
C -0.2265 -1.0405 0.4158
C -0.6795 1.2027 -0.7746
H 1.5520 -2.1177 1.0392
H 0.0817 -3.0562 0.9967
C -0.5932 -0.7356 1.8978
C -1.8230 0.1382 2.1667
H 1.0782 -3.9662 -0.8490
C -2.9272 2.2957 1.8464
C 0.3808 0.1942 -0.2864
H 1.5656 0.9201 -1.8906
N -0.5816 3.6043 -1.4135
H -2.5565 1.8583 -0.4591
C -1.8048 1.4593 1.4045
C 0.6510 -2.3037 0.4469
H -1.1612 -1.2997 -0.0889
H 0.2360 -2.6577 -1.6304
C 0.5706 -0.1757 2.6001
H 1.0163 0.6981 0.4510
H 2.4449 -2.5823 -2.5052
C 2.3704 -2.3614 -1.4385
H -2.0846 4.1122 -2.3921
N -1.9346 1.1885 -0.0265
O -1.8102 3.2745 -2.0123
H -1.8949 0.3226 3.2393
H -2.7128 -0.4050 1.8508
H -0.8884 2.0150 1.6430
H -0.9630 0.9234 -1.7919
H 3.1847 -2.9012 -0.9513
H -0.7947 -1.6967 2.3762
C 1.0322 -2.8788 -0.9159
N 1.4808 0.2976 3.1350
H 3.3680 -0.5075 -1.8514
H 0.7105 -0.5409 -2.2967
H 2.8751 -0.6703 -0.1874
H 0.8866 2.7935 -0.3667
C 1.2885 -0.0627 -1.5006
N -3.8293 2.9381 2.1780
C 2.5571 -0.8623 -1.2147
C -0.0650 2.5861 -0.8436
SMILES: N#C[C@H]1C[C@H](C#N)[C@@H]2CCCCC[C@H]2[C@H](/C=N\O)N1

39
C14H20N4O
H -1.5084 -0.6454 2.8033
H 0.7574 -1.4020 2.4660
H 2.6114 -2.3310 -1.9038
H -1.3088 1.5662 -2.3450
C -0.7091 0.0914 2.7223
C -0.0309 -1.0969 0.5136
C -1.2966 1.3759 2.1456
H -1.4205 4.8054 -0.2979
N -1.4308 3.3087 -1.4071
H 1.9116 -2.0133 0.2987
C 1.1392 0.1189 -1.4686
C 0.8610 -2.2970 0.1773
H 0.6666 -3.0598 0.9349
C -0.6763 1.2868 -0.1970
C 1.2558 -0.8449 -2.6475
H 0.9049 -3.9707 -1.1559
C 1.5828 -2.2850 -2.2732
C -1.1564 2.0619 -1.3941
H -0.9009 -0.4948 -1.3146
H -0.5422 2.1741 2.1907
O -1.2181 3.8798 -0.1429
H -1.0416 -1.4729 0.6860
N -3.3053 2.1302 3.6570
H 0.3147 -0.8219 -3.2064
H -0.3728 -2.8378 -1.5210
H 0.1478 1.8664 0.2385
H -0.3370 0.2980 3.7265
C -2.4193 1.8026 2.9906
N 2.4807 1.0714 1.7385
H -2.4483 1.9107 0.5809
C -0.1431 -0.0798 -0.6416
H 1.5521 -2.8962 -3.1772
C 1.5758 0.3527 1.7981
N -1.7758 1.1818 0.7780
C 0.4138 -0.5400 1.8876
H 1.1406 1.1376 -1.8647
H 2.0235 0.0565 -0.8320
H 2.0271 -0.4817 -3.3292
C 0.6752 -2.9059 -1.2144
SMILES: N#C[C@H]1C[C@H](C#N)[C@@H]2CCCCC[C@@H]2[C@@H](/C=N\O)N1